**Calculated tautomers (isolated molecules, 298.15 K, machine-learned potential, ±1.5 kJ/mol)**

{"tautomer_a": "ON=Cc1ncc[nH]1", "tautomer_b": "ONC=C1N=CC=N1", "delta_h_a_to_b_kj_per_mol": 62.4, "delta_g_a_to_b_kj_per_mol": 64.2, "b_at_equilibrium": "<1"}
{"tautomer_a": "ON=Cc1ncc[nH]1", "tautomer_b": "O=NC=C1NC=CN1", "delta_h_a_to_b_kj_per_mol": 103.8, "delta_g_a_to_b_kj_per_mol": 102.5, "b_at_equilibrium": "<1"}
{"tautomer_a": "ON=Cc1ncc[nH]1", "tautomer_b": "O=NCc1ncc[nH]1", "delta_h_a_to_b_kj_per_mol": 86.9, "delta_g_a_to_b_kj_per_mol": 81.7, "b_at_equilibrium": "<1"}
{"tautomer_a": "ON=Cc1ncccn1", "tautomer_b": "O=NCc1ncccn1", "delta_h_a_to_b_kj_per_mol": 65.4, "delta_g_a_to_b_kj_per_mol": 60.9, "b_at_equilibrium": "<1"}
{"tautomer_a": "ON=Cc1ncccn1", "tautomer_b": "O=NC=C1N=CC=CN1", "delta_h_a_to_b_kj_per_mol": 89.6, "delta_g_a_to_b_kj_per_mol": 88.2, "b_at_equilibrium": "<1"}
{"tautomer_a": "ON=Cc1ncno1", "tautomer_b": "ON=C=C1NC=NO1", "delta_h_a_to_b_kj_per_mol": 192.6, "delta_g_a_to_b_kj_per_mol": 188.6, "b_at_equilibrium": "<1"}
{"tautomer_a": "ON=Cc1ncno1", "tautomer_b": "O=NC=C1N=CNO1", "delta_h_a_to_b_kj_per_mol": 159.8, "delta_g_a_to_b_kj_per_mol": 160.1, "b_at_equilibrium": "<1"}
{"tautomer_a": "ON=Cc1ncno1", "tautomer_b": "O=NC=C1NC=NO1", "delta_h_a_to_b_kj_per_mol": 96.7, "delta_g_a_to_b_kj_per_mol": 97.8, "b_at_equilibrium": "<1"}
{"tautomer_a": "ON=Cc1ncno1", "tautomer_b": "O=NCc1ncno1", "delta_h_a_to_b_kj_per_mol": 68.7, "delta_g_a_to_b_kj_per_mol": 65.0, "b_at_equilibrium": "<1"}
{"tautomer_a": "ON=Cc1ncns1", "tautomer_b": "ON=C=C1N=CNS1", "delta_h_a_to_b_kj_per_mol": 205.3, "delta_g_a_to_b_kj_per_mol": 198.4, "b_at_equilibrium": "<1"}
{"tautomer_a": "ON=Cc1ncns1", "tautomer_b": "O=NC=C1N=CNS1", "delta_h_a_to_b_kj_per_mol": 131.8, "delta_g_a_to_b_kj_per_mol": 128.9, "b_at_equilibrium": "<1"}
{"tautomer_a": "ON=Cc1ncns1", "tautomer_b": "ON=C=C1NC=NS1", "delta_h_a_to_b_kj_per_mol": 179.4, "delta_g_a_to_b_kj_per_mol": 172.3, "b_at_equilibrium": "<1"}
{"tautomer_a": "ON=Cc1ncns1", "tautomer_b": "O=NC=C1NC=NS1", "delta_h_a_to_b_kj_per_mol": 98.0, "delta_g_a_to_b_kj_per_mol": 97.1, "b_at_equilibrium": "<1"}